Calculated isomers of C8H14BFO4S2 (isolated molecules, 298.15 K, ±1.1 kJ/mol)

isomer,ΔH relative to the lowest isomer listed (kJ/mol)
OB(O)[C@H]1CC[C@](O)(F)[C@@H]2C[C@@H](S)S[C@@H]2O1,12.4
OB(O)[C@H]1CC[C@@](O)(F)[C@H]2C[C@H](S)S[C@@H]2O1,8.6
OB(O)[C@H]1CC[C@](O)(F)[C@H]2C[C@@H](S)S[C@@H]2O1,8.5
OB(O)[C@H]1CC[C@](O)(F)[C@H]2C[C@@H](S)S[C@H]2O1,0.0